Effects of one substituent, calculated (isolated molecules, 298.15 K, ±3 kJ/mol):

**Addition of methanol to the carbonyl group with CO**

substituent	molecule	product	reaction enthalpy (kJ/mol)
nitro	O=C(C[N+](=O)[O-])c1cccc(F)c1	COC(O)(C[N+](=O)[O-])c1cccc(F)c1	-58
methylsulfonyl	CS(=O)(=O)CC(=O)c1cccc(F)c1	COC(O)(CS(C)(=O)=O)c1cccc(F)c1	-53
methoxycarbonyl	COC(=O)CC(=O)c1cccc(F)c1	COC(=O)CC(O)(OC)c1cccc(F)c1	-52
fluoro	O=C(CF)c1cccc(F)c1	COC(O)(CF)c1cccc(F)c1	-51
mercapto	O=C(CS)c1cccc(F)c1	COC(O)(CS)c1cccc(F)c1	-51
chloro	O=C(CCl)c1cccc(F)c1	COC(O)(CCl)c1cccc(F)c1	-50
carbamoyl	NC(=O)CC(=O)c1cccc(F)c1	COC(O)(CC(N)=O)c1cccc(F)c1	-48
cyano	N#CCC(=O)c1cccc(F)c1	COC(O)(CC#N)c1cccc(F)c1	-48
bromo	O=C(CBr)c1cccc(F)c1	COC(O)(CBr)c1cccc(F)c1	-47
aminomethyl	NCCC(=O)c1cccc(F)c1	COC(O)(CCN)c1cccc(F)c1	-46
carboxy	O=C(O)CC(=O)c1cccc(F)c1	COC(O)(CC(=O)O)c1cccc(F)c1	-44
methylthio	CSCC(=O)c1cccc(F)c1	COC(O)(CSC)c1cccc(F)c1	-44
acetamido	CC(=O)NCC(=O)c1cccc(F)c1	COC(O)(CNC(C)=O)c1cccc(F)c1	-44
ethynyl	C#CCC(=O)c1cccc(F)c1	C#CCC(O)(OC)c1cccc(F)c1	-43
acetoxy	CC(=O)OCC(=O)c1cccc(F)c1	COC(O)(COC(C)=O)c1cccc(F)c1	-43
vinyl	C=CCC(=O)c1cccc(F)c1	C=CCC(O)(OC)c1cccc(F)c1	-43
hydroxy	O=C(CO)c1cccc(F)c1	COC(O)(CO)c1cccc(F)c1	-41
trifluoromethyl	O=C(CC(F)(F)F)c1cccc(F)c1	COC(O)(CC(F)(F)F)c1cccc(F)c1	-40
cyclopropyl	O=C(CC1CC1)c1cccc(F)c1	COC(O)(CC1CC1)c1cccc(F)c1	-40
methoxy	COCC(=O)c1cccc(F)c1	COCC(O)(OC)c1cccc(F)c1	-39
amino	NCC(=O)c1cccc(F)c1	COC(O)(CN)c1cccc(F)c1	-38
phenyl	O=C(Cc1ccccc1)c1cccc(F)c1	COC(O)(Cc1ccccc1)c1cccc(F)c1	-36
benzyl	O=C(CCc1ccccc1)c1cccc(F)c1	COC(O)(CCc1ccccc1)c1cccc(F)c1	-36
hydroxymethyl	O=C(CCO)c1cccc(F)c1	COC(O)(CCO)c1cccc(F)c1	-33
methyl	CCC(=O)c1cccc(F)c1	CCC(O)(OC)c1cccc(F)c1	-32
H	CC(=O)c1cccc(F)c1	COC(C)(O)c1cccc(F)c1	-32
dimethylamino	CN(C)CC(=O)c1cccc(F)c1	COC(O)(CN(C)C)c1cccc(F)c1	-31
ethyl	CCCC(=O)c1cccc(F)c1	CCCC(O)(OC)c1cccc(F)c1	-30
isopropyl	CC(C)CC(=O)c1cccc(F)c1	COC(O)(CC(C)C)c1cccc(F)c1	-28
tert-butyl	CC(C)(C)CC(=O)c1cccc(F)c1	COC(O)(CC(C)(C)C)c1cccc(F)c1	-23

**Bond dissociation enthalpy**

substituent	molecule	product	bond dissociation enthalpy (kJ/mol)
bromo	CSCCCCBr	[CH2]CSC + [CH2]CBr	363
tert-butyl	CSCCCCC(C)(C)C	[CH2]CSC + [CH2]CC(C)(C)C	366
H	CCCCSC	[CH2]C + [CH2]CSC	366
mercapto	CSCCCCS	[CH2]CSC + [CH2]CS	367
aminomethyl	CSCCCCCN	[CH2]CSC + [CH2]CCN	367
isopropyl	CSCCCCC(C)C	[CH2]CSC + [CH2]CC(C)C	367
ethyl	CCCCCCSC	[CH2]CCC + [CH2]CSC	368
methyl	CCCCCSC	[CH2]CC + [CH2]CSC	368
cyclopropyl	CSCCCCC1CC1	[CH2]CSC + [CH2]CC1CC1	368
hydroxymethyl	CSCCCCCO	[CH2]CSC + [CH2]CCO	368
benzyl	CSCCCCCc1ccccc1	[CH2]CSC + [CH2]CCc1ccccc1	369
methylthio	CSCCCCSC	[CH2]CSC + [CH2]CSC	369
hydroxy	CSCCCCO	[CH2]CSC + [CH2]CO	370
amino	CSCCCCN	[CH2]CSC + [CH2]CN	370
vinyl	C=CCCCCSC	[CH2]CC=C + [CH2]CSC	370
dimethylamino	CSCCCCN(C)C	[CH2]CSC + [CH2]CN(C)C	370
carboxy	CSCCCCC(=O)O	[CH2]CSC + [CH2]CC(=O)O	370
chloro	CSCCCCCl	[CH2]CSC + [CH2]CCl	371
methylsulfonyl	CSCCCCS(C)(=O)=O	[CH2]CSC + [CH2]CS(C)(=O)=O	371
formyl	CSCCCCC=O	[CH2]CSC + [CH2]CC=O	371
carbamoyl	CSCCCCC(N)=O	[CH2]CSC + [CH2]CC(N)=O	371
trifluoromethyl	CSCCCCC(F)(F)F	[CH2]CSC + [CH2]CC(F)(F)F	372
acetyl	CSCCCCC(C)=O	[CH2]CSC + [CH2]CC(C)=O	372
methoxy	COCCCCSC	[CH2]COC + [CH2]CSC	373
methoxycarbonyl	COC(=O)CCCCSC	[CH2]CC(=O)OC + [CH2]CSC	373
fluoro	CSCCCCF	[CH2]CSC + [CH2]CF	374
acetoxy	CSCCCCOC(C)=O	[CH2]CSC + [CH2]COC(C)=O	374
phenyl	CSCCCCc1ccccc1	[CH2]CSC + [CH2]Cc1ccccc1	374
ethynyl	C#CCCCCSC	C#CC[CH2] + [CH2]CSC	375
acetamido	CSCCCCNC(C)=O	[CH2]CSC + [CH2]CNC(C)=O	375
cyano	CSCCCCC#N	[CH2]CSC + [CH2]CC#N	377
nitro	CSCCCC[N+](=O)[O-]	[CH2]CSC + [CH2]C[N+](=O)[O-]	379